Bonds broken and formed, computed (isolated molecules, 298.15 K, bond dissociation enthalpies in kJ/mol, ±2 kJ/mol)

CSc1ccncc1C#N + hydrogen chloride, Cl → CSc1ccncc1Cl + hydrogen cyanide, C#N
Broken: C-C in CSc1ccncc1C#N 546.2, Cl-H in hydrogen chloride, Cl 431.1
Formed: C-Cl in CSc1ccncc1Cl 390.4, C-H in hydrogen cyanide, C#N 528.3
ΔH = 977.3 - 918.7 = 58.6 kJ/mol